# Reaction energies, calculated (isolated molecules, 298.15 K, machine-learned potential, ±0.6 kcal/mol)

{"reaction": "O=P(O)(O)OCB(O)O + ClCl = O=P(O)(O)OC(Cl)B(O)O + Cl", "type": "chlorination of a saturated carbon", "heat_of_reaction_kcal_per_mol": -28.8}
{"reaction": "O=P(O)(O)OCB(O)O + O = O=P(O)(O)O + OCB(O)O", "type": "hydrolysis of the phosphate", "heat_of_reaction_kcal_per_mol": 2.1}
{"reaction": "C[N+]([O-])=CC(=O)O + C = C=[N+](C)[O-] + CC(=O)O", "type": "exchange of groups with methane", "heat_of_reaction_kcal_per_mol": 7.5}
{"reaction": "C[N+]([O-])=CC(=O)O + CN = CNC(=O)C=[N+](C)[O-] + O", "type": "condensation of the acid with methylamine", "heat_of_reaction_kcal_per_mol": -8.7}
{"reaction": "C[N+]([O-])=CC(=O)O = C=[N+](C)[O-] + O=C=O", "type": "loss of carbon dioxide", "heat_of_reaction_kcal_per_mol": -1.6}
{"reaction": "C[N+]([O-])=CC(=O)O + ClCl = O=C(O)C=[N+]([O-])CCl + Cl", "type": "chlorination of a saturated carbon", "heat_of_reaction_kcal_per_mol": -22.2}
{"reaction": "C#CCCCC(C)(C)C + ClCl = C#CCCC(Cl)C(C)(C)C + Cl", "type": "chlorination of a saturated carbon", "heat_of_reaction_kcal_per_mol": -31.5}
{"reaction": "C#CCCCC(C)(C)C + [H][H] = C=CCCCC(C)(C)C", "type": "hydrogenation of the C#C bond to C=C", "heat_of_reaction_kcal_per_mol": -39.7}
{"reaction": "C#CCCCC(C)(C)C + C = C#CCC + CCC(C)(C)C", "type": "exchange of groups with methane", "heat_of_reaction_kcal_per_mol": 3.0}
{"reaction": "C#CCCCC(C)(C)C + ClCl = C#CCC(Cl)CC(C)(C)C + Cl", "type": "chlorination of a saturated carbon", "heat_of_reaction_kcal_per_mol": -29.9}
{"reaction": "NC(=O)C1CCCNC1 + ClCl = NC(=O)C1CCC(Cl)NC1 + Cl", "type": "chlorination of a saturated carbon", "heat_of_reaction_kcal_per_mol": -35.5}
{"reaction": "NC(=O)C1CCCNC1 + O = N + O=C(O)C1CCCNC1", "type": "hydrolysis of the C(=O)-N bond", "heat_of_reaction_kcal_per_mol": 2.7}
{"reaction": "NC(=O)C1CCCNC1 + ClCl = NC(=O)C1(Cl)CCCNC1 + Cl", "type": "chlorination of a saturated carbon", "heat_of_reaction_kcal_per_mol": -30.5}
{"reaction": "NC(=O)C1CCCNC1 + C = CC1CCCNC1 + NC=O", "type": "exchange of groups with methane", "heat_of_reaction_kcal_per_mol": 10.4}
{"reaction": "N=CC=CCl + O = N=CC(O)CCl", "type": "addition of water to the C=C bond", "heat_of_reaction_kcal_per_mol": -10.8}
{"reaction": "N=CC=CCl + Cl = N=CCC(Cl)Cl", "type": "addition of hydrogen chloride to the C=C bond", "heat_of_reaction_kcal_per_mol": -9.6}
{"reaction": "N=CC=CCl + Br = N=CCC(Cl)Br", "type": "addition of hydrogen bromide to the C=C bond", "heat_of_reaction_kcal_per_mol": -11.2}
{"reaction": "N=CC=CCl + Cl = N=CC(Cl)CCl", "type": "addition of hydrogen chloride to the C=C bond", "heat_of_reaction_kcal_per_mol": -10.9}
{"reaction": "COc1ccc(N)nc1 + ClCl = COc1cnc(N)c(Cl)c1 + Cl", "type": "chlorination of the aromatic ring", "heat_of_reaction_kcal_per_mol": -29.7}
{"reaction": "COc1ccc(N)nc1 + O[N+](=O)[O-] = COc1ccc(N)nc1[N+](=O)[O-] + O", "type": "nitration of the aromatic ring with nitric acid", "heat_of_reaction_kcal_per_mol": -25.1}
{"reaction": "COc1ccc(N)nc1 + ClCl = COc1ccc(N)nc1Cl + Cl", "type": "chlorination of the aromatic ring", "heat_of_reaction_kcal_per_mol": -29.3}
{"reaction": "COc1ccc(N)nc1 + ClCl = Nc1ccc(OCCl)cn1 + Cl", "type": "chlorination of a saturated carbon", "heat_of_reaction_kcal_per_mol": -30.1}
{"reaction": "CS(=O)Cc1ccco1 + O[N+](=O)[O-] = CS(=O)Cc1ccc([N+](=O)[O-])o1 + O", "type": "nitration of the aromatic ring with nitric acid", "heat_of_reaction_kcal_per_mol": -25.6}
{"reaction": "CS(=O)Cc1ccco1 + ClCl = CS(=O)Cc1ccc(Cl)o1 + Cl", "type": "chlorination of the aromatic ring", "heat_of_reaction_kcal_per_mol": -26.5}
{"reaction": "CS(=O)Cc1ccco1 + ClCl = CS(=O)C(Cl)c1ccco1 + Cl", "type": "chlorination of a saturated carbon", "heat_of_reaction_kcal_per_mol": -25.0}
{"reaction": "CS(=O)Cc1ccco1 + O[N+](=O)[O-] = CS(=O)Cc1occc1[N+](=O)[O-] + O", "type": "nitration of the aromatic ring with nitric acid", "heat_of_reaction_kcal_per_mol": -27.5}
{"reaction": "C#CCC(=C)C + [H][H] = C#CCC(C)C", "type": "hydrogenation of the C=C bond", "heat_of_reaction_kcal_per_mol": -29.2}
{"reaction": "C#CCC(=C)C + O = C#CCC(C)(C)O", "type": "addition of water to the C=C bond", "heat_of_reaction_kcal_per_mol": -14.9}
{"reaction": "C#CCC(=C)C + Cl = C#CCC(C)(C)Cl", "type": "addition of hydrogen chloride to the C=C bond", "heat_of_reaction_kcal_per_mol": -18.1}
{"reaction": "C#CCC(=C)C + O = C#CCC(C)CO", "type": "addition of water to the C=C bond", "heat_of_reaction_kcal_per_mol": -7.5}
{"reaction": "C#CCC=CC(=C)OC + O = C#CCC=CC(CO)OC", "type": "addition of water to the C=C bond", "heat_of_reaction_kcal_per_mol": 0.6}
{"reaction": "C#CCC=CC(=C)OC + ClCl = C#CCC=CC(=C)OCCl + Cl", "type": "chlorination of a saturated carbon", "heat_of_reaction_kcal_per_mol": -29.6}
{"reaction": "C#CCC=CC(=C)OC + Br = C#CCCC(Br)C(=C)OC", "type": "addition of hydrogen bromide to the C=C bond", "heat_of_reaction_kcal_per_mol": -14.4}
{"reaction": "C#CCC=CC(=C)OC + [H][H] = C#CCCCC(=C)OC", "type": "hydrogenation of the C=C bond", "heat_of_reaction_kcal_per_mol": -27.2}
{"reaction": "CNc1cnsn1 + O[N+](=O)[O-] = CNc1nsnc1[N+](=O)[O-] + O", "type": "nitration of the aromatic ring with nitric acid", "heat_of_reaction_kcal_per_mol": -27.7}
{"reaction": "CNc1cnsn1 + ClCl = CNc1nsnc1Cl + Cl", "type": "chlorination of the aromatic ring", "heat_of_reaction_kcal_per_mol": -29.5}
{"reaction": "CNc1cnsn1 + ClCl = ClCNc1cnsn1 + Cl", "type": "chlorination of a saturated carbon", "heat_of_reaction_kcal_per_mol": -30.5}
{"reaction": "N#Cc1ccnc(S)n1 + ClCl = N#Cc1cc(Cl)nc(S)n1 + Cl", "type": "chlorination of the aromatic ring", "heat_of_reaction_kcal_per_mol": -29.6}
{"reaction": "N#Cc1ccnc(S)n1 + ClCl = N#Cc1nc(S)ncc1Cl + Cl", "type": "chlorination of the aromatic ring", "heat_of_reaction_kcal_per_mol": -25.4}
{"reaction": "N#Cc1ccnc(S)n1 + O = NC(=O)c1ccnc(S)n1", "type": "addition of water to the C≡N bond", "heat_of_reaction_kcal_per_mol": -25.9}
{"reaction": "N#Cc1ccnc(S)n1 + O[N+](=O)[O-] = N#Cc1nc(S)ncc1[N+](=O)[O-] + O", "type": "nitration of the aromatic ring with nitric acid", "heat_of_reaction_kcal_per_mol": -20.1}
{"reaction": "CC(CO)N=[N+]=[N-] + C = CC + [N-]=[N+]=NCCO", "type": "exchange of groups with methane", "heat_of_reaction_kcal_per_mol": 6.5}
{"reaction": "CC(CO)N=[N+]=[N-] + [H][H] = CC(N)CO + N#N", "type": "reduction of the azide with hydrogen", "heat_of_reaction_kcal_per_mol": -76.8}
{"reaction": "CC(CO)N=[N+]=[N-] + C = CCN=[N+]=[N-] + CCO", "type": "exchange of groups with methane", "heat_of_reaction_kcal_per_mol": 6.9}
{"reaction": "CC(CO)N=[N+]=[N-] + ClCl = CC(Cl)(CO)N=[N+]=[N-] + Cl", "type": "chlorination of a saturated carbon", "heat_of_reaction_kcal_per_mol": -32.0}